Computed reaction energies (isolated molecules, 298.15 K, ±0.9 kcal/mol):

reaction: reaction enthalpy (kcal/mol), Gibbs energy of reaction (kcal/mol)
CC(O)(C#N)c1cccc(C(=O)NC[N+](=O)[O-])c1 → CC(=O)c1cccc(C(=O)NC[N+](=O)[O-])c1 + hydrogen cyanide (C#N): 6.8, -4.8
COC(C)(O)c1cccc(C(=O)NC[N+](=O)[O-])c1 → CC(=O)c1cccc(C(=O)NC[N+](=O)[O-])c1 + methanol (CO): 7.2, -6.1
CN=C(C)c1cccc(C(=O)NC[N+](=O)[O-])c1 + water (O) → CC(=O)c1cccc(C(=O)NC[N+](=O)[O-])c1 + methylamine (CN): 0.5, -0.8
CC(O)(O)c1cccc(C(=O)NC[N+](=O)[O-])c1 → CC(=O)c1cccc(C(=O)NC[N+](=O)[O-])c1 + water (O): 2.7, -9.3
CC(=O)c1ccc([N+](=O)[O-])c(C(=O)NC[N+](=O)[O-])c1 + water (O) → CC(=O)c1cccc(C(=O)NC[N+](=O)[O-])c1 + nitric acid (O[N+](=O)[O-]): 22.8, 21.1
CC(=O)c1cc(Cl)cc(C(=O)NC[N+](=O)[O-])c1 + hydrogen chloride (Cl) → CC(=O)c1cccc(C(=O)NC[N+](=O)[O-])c1 + chlorine (ClCl): 28.1, 27.5
CC(=O)c1cccc(C(=O)NC[N+](=O)[O-])c1[N+](=O)[O-] + water (O) → CC(=O)c1cccc(C(=O)NC[N+](=O)[O-])c1 + nitric acid (O[N+](=O)[O-]): 19.7, 17.6
O=C(CCl)c1cccc(C(=O)NC[N+](=O)[O-])c1 + hydrogen chloride (Cl) → CC(=O)c1cccc(C(=O)NC[N+](=O)[O-])c1 + chlorine (ClCl): 23.7, 22.8